# Conformers, calculated (isolated molecules, atoms numbered as in the SMILES, hydrogens last, machine-learned potential, ±0.4 kJ/mol)

## CS(=O)(=O)[C@@H]1CCC[C@@H]([N+](=O)[O-])N1

| conformer | shape | energy above the lowest (kJ/mol) |
| --- | --- | --- |
| 1 | C1-S2-C5-C6 -166°; C8-C9-N10-O11 108°; S2 on C5 equatorial; N10 on C9 axial; hydrogen bond N13-H···O3 2.30 Å | 0.0 |
| 2 | C1-S2-C5-C6 -172°; C8-C9-N10-O11 -25°; S2 on C5 axial; N10 on C9 equatorial | 3.0 |
| 3 | C1-S2-C5-C6 -70°; C8-C9-N10-O11 -32°; S2 on C5 axial; N10 on C9 equatorial | 4.9 |
| 4 | C1-S2-C5-C6 60°; C8-C9-N10-O11 -55° | 8.1 |
| 5 | C1-S2-C5-C6 -177°; C8-C9-N10-O11 88° | 18.0 |

## CS(=O)(=O)[C@@H]1CCC[C@H]([N+](=O)[O-])N1

| conformer | shape | energy above the lowest (kJ/mol) |
| --- | --- | --- |
| 1 | C1-S2-C5-C6 -174°; C8-C9-N10-O11 90°; S2 on C5 equatorial; N10 on C9 equatorial | 0.0 |
| 2 | C1-S2-C5-C6 60°; C8-C9-N10-O11 -162°; S2 on C5 equatorial; N10 on C9 equatorial | 1.2 |
| 3 | C1-S2-C5-C6 -77°; C8-C9-N10-O11 19°; S2 on C5 equatorial; N10 on C9 equatorial | 14.5 |
| 4 | C1-S2-C5-C6 171°; C8-C9-N10-O11 -168°; S2 on C5 equatorial; N10 on C9 equatorial | 15.6 |
| 5 | C1-S2-C5-C6 80°; C8-C9-N10-O11 -85°; S2 on C5 equatorial; N10 on C9 equatorial | 19.7 |

## COC(=O)[C@@H]1C[C@@H]1/C=C\NC(C)=O

| conformer | shape | energy above the lowest (kJ/mol) |
| --- | --- | --- |
| 1 | C1-O2-C3-O4 2°; O2-C3-C5-C6 -172°; C6-C7-C8-C9 -134°; C8-C9-N10-C11 175°; C9-N10-C11-C12 -177° | 0.0 |
| 2 | C1-O2-C3-O4 1°; O2-C3-C5-C6 -166°; C6-C7-C8-C9 -5°; C8-C9-N10-C11 169°; C9-N10-C11-C12 167°; hydrogen bond N10-H···O4 1.94 Å | 3.0 |
| 3 | C1-O2-C3-O4 2°; O2-C3-C5-C6 -169°; C6-C7-C8-C9 -129°; C8-C9-N10-C11 168°; C9-N10-C11-C12 7° | 4.7 |
| 4 | C1-O2-C3-O4 0°; O2-C3-C5-C6 -162°; C6-C7-C8-C9 59°; C8-C9-N10-C11 179°; C9-N10-C11-C12 179° | 6.3 |
| 5 | C1-O2-C3-O4 0°; O2-C3-C5-C6 -165°; C6-C7-C8-C9 -161°; C8-C9-N10-C11 -177°; C9-N10-C11-C12 1° | 8.0 |